Reaction enthalpies from bond strengths (computed, isolated molecules, 298.15 K, bond dissociation enthalpies in kcal/mol, ±0.5 kcal/mol):

O=c1ccoc(CCO)c1 + hydrogen peroxide, OO -> OCO + O=c1ccoc(CO)c1; broken C-C in O=c1ccoc(CCO)c1 75.6, O-O in hydrogen peroxide, OO 50.1; formed C-O in OCO 98.7, C-O in O=c1ccoc(CO)c1 80.8; ΔH 125.7 - 179.5 = -53.8 kcal/mol

O=c1ccoc(CCl)c1 + hydrogen bromide, Br -> O=c1ccoc(Br)c1 + chloromethane, CCl; broken C-C in O=c1ccoc(CCl)c1 101.7, Br-H in hydrogen bromide, Br 87.2; formed C-Br in O=c1ccoc(Br)c1 79.5, C-H in chloromethane, CCl 99.1; ΔH 188.9 - 178.6 = 10.3 kcal/mol